Calculated bonds broken and formed (gas phase, 298.15 K, bond dissociation enthalpies in kcal/mol, ±0.5 kcal/mol)

CN(C)CC(=O)CC#N + hydrogen chloride (Cl) → N#CCC(=O)Cl + trimethylamine (CN(C)C)
Broken: C-C in CN(C)CC(=O)CC#N 78.4, Cl-H in hydrogen chloride (Cl) 103.0
Formed: C-Cl in N#CCC(=O)Cl 83.1, C-H in trimethylamine (CN(C)C) 92.4
ΔH = 181.4 - 175.5 = 5.9 kcal/mol

CS(=O)(=O)CS(=O)(=O)O + hydrogen peroxide (OO) → CS(=O)(=O)CO + O=S(=O)(O)O
Broken: C-S in CS(=O)(=O)CS(=O)(=O)O 80.0, O-O in hydrogen peroxide (OO) 50.1
Formed: C-O in CS(=O)(=O)CO 97.1, S-O in O=S(=O)(O)O 93.0
ΔH = 130.1 - 190.1 = -60.0 kcal/mol